Calculated positions (nm) and forces (kJ/mol/nm, ±9), distorted molecules. Atoms in the order of the SMILES, hydrogens last

# CC#CC/C(F)=N\C

Energy above the relaxed shape: 53.7 kJ/mol

16
positions, forces
C 0.0894 -0.2611 0.1724 -7630 4915 580
C 0.0820 -0.1452 0.0757 669 -1182 598
C 0.0851 -0.0553 -0.0045 -23 64 -39
C 0.0862 0.0555 -0.1002 -76 16 42
C 0.0313 0.1815 -0.0386 -25 -4 -18
F 0.1290 0.2584 0.0119 13 13 9
N -0.0864 0.2216 -0.0279 6 -4 -3
C -0.1918 0.1360 -0.0806 18 0 -5
H 0.0702 -0.2143 0.2740 661 -752 -945
H -0.0067 -0.3191 0.1549 1373 206 137
H 0.1692 -0.3137 0.1672 5012 -3264 -360
H 0.0256 0.0296 -0.1870 2 4 -10
H 0.1877 0.0749 -0.1344 11 -16 10
H -0.1873 0.1314 -0.1896 -8 2 1
H -0.1851 0.0345 -0.0413 -2 1 -3
H -0.2879 0.1779 -0.0527 1 1 8

Bond to hydrogen, length, relaxed length, force on H away from its neighbour:
C1–H9 0.1135 0.1088 -1268
C1–H10 0.1136 0.1089 -1288
C1–H11 0.0957 0.1087 5992
C4–H12 0.1090 0.1090 6
C4–H13 0.1088 0.1088 4
C8–H14 0.1092 0.1092 -1
C8–H15 0.1090 0.1090 -2
C8–H16 0.1085 0.1085 2

# O=C(Cc1ccncc1)OCO

Energy above the relaxed shape: 910.5 kJ/mol

21
positions, forces
O 0.1307 0.1689 0.1240 -6361 -1586 -2631
C 0.0049 0.1306 0.0845 8760 9098 -3397
C -0.0643 0.0396 0.1400 950 -10536 5107
C -0.0313 -0.1172 0.0396 7463 6323 9072
C 0.0940 -0.1782 0.0649 -3329 -3138 -5072
C 0.1169 -0.2914 -0.0289 -5784 3362 263
N 0.0277 -0.3458 -0.1258 -2350 5299 4465
C -0.0967 -0.2636 -0.1070 707 -3441 -3957
C -0.1245 -0.1411 -0.0347 -9632 -4762 -8930
O -0.0744 0.1960 -0.0259 4332 -433 3685
C 0.0163 0.3056 -0.0733 -208 -4783 -6599
O 0.0424 0.4045 0.0054 -10129 4570 -7236
H -0.0298 -0.0006 0.2431 -540 1075 -1679
H -0.1607 0.0504 0.1324 -4994 310 -328
H 0.1608 -0.1360 0.1285 1943 802 1610
H 0.2022 -0.3346 -0.0291 5605 -2753 161
H -0.1709 -0.3108 -0.1835 862 1279 1596
H -0.2408 -0.0973 -0.0713 3782 -758 1726
H -0.0571 0.3160 -0.1689 2127 1445 1934
H 0.1247 0.2483 -0.1237 -3057 1523 1697
H 0.1020 0.3887 0.0576 9853 -2899 8514

Bond to hydrogen, length, relaxed length, force on H away from its neighbour:
C3–H13 0.1159 0.1087 -2027
C3–H14 0.0973 0.1087 5008
C5–H15 0.1014 0.1082 2623
C6–H16 0.0956 0.1082 6244
C8–H17 0.1166 0.1083 -2114
C9–H18 0.1296 0.1082 -4139
C11–H19 0.1210 0.1083 -2695
C11–H20 0.1326 0.1089 -3803
O12–H21 0.0808 0.0963 13337

# C=C[C@@H](CF)OC/C=C/NC(C)=O

Energy above the relaxed shape: 440.6 kJ/mol

27
positions, forces
C -0.0314 0.2862 0.2328 -5523 -3890 2130
C -0.1430 0.2019 0.2651 1011 3909 807
C -0.2166 0.0973 0.1864 4456 5242 -3978
C -0.3488 0.1465 0.1317 1808 -6375 3648
F -0.4002 0.0318 0.0743 -934 96 -947
O -0.1131 0.0910 0.0628 -2251 -3148 2467
C -0.1038 -0.0561 0.0394 1428 1734 -4119
C -0.0175 -0.0649 -0.0916 791 -52 1494
C 0.1106 -0.1150 -0.0903 -6030 -791 7845
N 0.1766 -0.1241 -0.1936 9337 -3125 -4453
C 0.3063 -0.1926 -0.1935 -2376 2725 -1759
C 0.3790 -0.1977 -0.3240 2458 3633 1904
O 0.3527 -0.2365 -0.0959 1207 -1513 2860
H 0.0324 0.2523 0.1652 2421 -887 -3146
H -0.0007 0.3536 0.3032 462 1710 1508
H -0.1990 0.2423 0.3533 325 -553 -520
H -0.2132 0.0110 0.2381 -490 -3066 1241
H -0.3985 0.1583 0.2214 -1952 1198 1376
H -0.3365 0.2202 0.0701 293 4112 -3442
H -0.2023 -0.0930 0.0122 -112 -154 589
H -0.0488 -0.1167 0.1104 -239 296 742
H -0.0434 -0.0143 -0.1866 -425 -260 833
H 0.1595 -0.1795 -0.0025 -1201 1799 -1556
H 0.1651 -0.1048 -0.2845 -2019 1543 -3219
H 0.4018 -0.2947 -0.3301 657 -3675 -1196
H 0.4861 -0.1491 -0.3091 -2102 -722 48
H 0.3412 -0.1481 -0.4080 -998 215 -1156

Bond to hydrogen, length, relaxed length, force on H away from its neighbour:
C1–H14 0.0989 0.1079 4014
C1–H15 0.1022 0.1079 2306
C2–H16 0.1120 0.1084 -771
C3–H17 0.1007 0.1098 3249
C4–H18 0.1032 0.1091 2272
C4–H19 0.0968 0.1088 5356
C7–H20 0.1086 0.1091 6
C7–H21 0.1083 0.1095 199
C8–H22 0.1107 0.1083 -734
C9–H23 0.1194 0.1080 -2608
N10–H24 0.0936 0.1003 3691
C12–H25 0.0998 0.1088 3794
C12–H26 0.1186 0.1087 -2189
C12–H27 0.1046 0.1087 1391

# C=C[C@@H](C)OC/C=C/C(F)F

Energy above the relaxed shape: 408.2 kJ/mol

23
positions, forces
C 0.1773 -0.0310 0.1687 -5207 -4861 7608
C 0.0585 -0.1147 0.1763 7440 6295 -3922
C -0.0050 -0.1417 0.0548 -3595 1103 -3092
C -0.0337 -0.2814 0.0443 1910 -4323 -6752
O -0.1484 -0.0863 0.0439 2342 2137 1087
C -0.1365 0.0607 0.0476 -2300 -601 -1766
C -0.1043 0.1178 -0.0907 1925 -405 5936
C -0.0050 0.2006 -0.0952 2410 1281 -309
C 0.0472 0.2448 -0.2291 94 5311 7867
F 0.0452 0.3883 -0.2225 -281 -922 -639
F 0.1670 0.2158 -0.2479 4647 -1581 -1033
H 0.2270 -0.0170 0.2690 -194 229 -1556
H 0.2085 0.0018 0.0839 2065 1972 -4874
H 0.0193 -0.1426 0.2590 -2232 -1911 5305
H 0.0423 -0.0977 -0.0383 13 -757 1225
H -0.0974 -0.3095 -0.0574 1563 1109 1968
H 0.0655 -0.3417 0.0230 -1570 1100 485
H -0.0864 -0.3431 0.1054 -1384 -582 2918
H -0.0828 0.1097 0.1268 737 -488 384
H -0.2380 0.0934 0.0581 -859 -42 628
H -0.1583 0.0739 -0.1588 -2471 -1740 -4102
H 0.0484 0.2309 0.0001 -534 -263 -1440
H -0.0124 0.2149 -0.2951 -4520 -2064 -5927

Bond to hydrogen, length, relaxed length, force on H away from its neighbour:
C1–H12 0.1128 0.1080 -1440
C1–H13 0.0961 0.1084 5643
C2–H14 0.0957 0.1086 6057
C3–H15 0.1133 0.1096 -1295
C4–H16 0.1232 0.1088 -2685
C4–H17 0.1180 0.1088 -1969
C4–H18 0.1016 0.1089 2827
C6–H19 0.1075 0.1092 429
C6–H20 0.1072 0.1090 862
C7–H21 0.0974 0.1086 5024
C8–H22 0.1134 0.1084 -1532
C9–H23 0.0938 0.1089 7699